Geometry, calculated (gas phase, Å, at the energy minimum)

**CCC(=O)Cc1ccncc1, C9H11NO**

22
C9H11NO
C -1.381 -1.525 -0.380
H -3.355 -1.745 -1.216
H 1.689 3.381 -0.889
H -2.076 -2.502 -2.173
C 1.432 1.307 -0.400
C 1.051 -1.074 0.330
C 0.067 -1.398 -0.784
C 0.608 2.323 1.974
H 1.760 0.949 -1.366
H -2.262 -0.758 -2.192
H 2.040 -1.391 0.002
N 0.985 3.188 1.032
O 0.440 -1.509 -1.931
C 0.615 0.942 1.804
H 0.285 2.752 2.913
H -1.624 -0.666 0.251
H 0.783 -1.611 1.239
C 1.039 0.410 0.592
C -2.328 -1.641 -1.559
C 1.387 2.669 -0.132
H -1.453 -2.399 0.275
H 0.298 0.296 2.612

Rotational constants (GHz): 2.210, 0.628, 0.603

**CC(=O)c1cccc(OCCN)c1, C10H13NO2**

26
C10H13NO2
H -2.393 2.477 1.431
N -0.368 -1.007 -4.248
H 0.548 0.551 4.613
H -1.104 -0.370 -3.972
C 0.903 -0.541 -3.708
H -1.828 2.055 -0.945
H 0.554 -1.538 -1.843
C -1.335 1.512 -0.152
C 0.362 -0.485 4.331
C -0.994 1.030 2.185
C 0.849 -0.550 -2.203
H -0.344 -1.009 -5.258
H 0.976 -1.144 4.937
O -0.129 0.412 -1.820
H 1.042 -0.890 0.288
C -0.031 0.087 1.845
O 1.550 -1.514 2.554
H -0.692 -0.692 4.514
H 1.819 -0.281 -1.777
H 1.689 -1.228 -4.021
H 1.187 0.465 -4.038
C -1.643 1.741 1.176
C -0.365 0.562 -0.492
C 0.701 -0.707 2.880
H -1.244 1.216 3.219
C 0.288 -0.149 0.503

Rotational constants (GHz): 1.547, 0.401, 0.327

**O=C(OCC(O)(F)F)c1ccc(O)[nH]1, C7H7F2NO4**

21
C7H7F2NO4
H 0.988 2.377 -1.144
C -0.331 -2.430 2.075
H -0.004 0.720 2.539
H -0.485 -2.466 -0.152
C 0.826 1.631 -2.881
C -0.204 0.503 -0.136
F 0.517 2.404 -3.957
O -0.092 1.689 0.136
H -0.406 -3.459 2.378
N -0.113 -0.214 2.185
O -0.306 0.039 -1.392
H -0.927 0.490 -3.251
H -1.144 1.813 -2.073
H -0.115 -2.108 4.640
F 1.638 0.658 -3.358
C -0.485 1.018 -2.414
C -0.170 -1.342 2.915
O 1.496 2.362 -1.973
C -0.239 -0.541 0.849
O -0.072 -1.232 4.253
C -0.374 -1.912 0.763

Rotational constants (GHz): 2.178, 0.290, 0.275

**CCBC1CCC1, C6H13B**

20
C6H13B
C 0.657 -1.926 -0.776
H 0.482 0.210 -1.239
C 0.120 2.603 0.248
C 0.534 1.647 1.364
H -1.437 -1.162 0.724
C -0.826 -2.101 -1.157
C 0.368 -0.457 -0.384
H 1.451 1.998 1.851
H -0.204 1.667 2.177
H -0.990 -1.883 -2.211
C -1.159 -0.869 -0.290
H 1.103 -0.608 1.858
H -1.886 -0.151 -0.662
H 1.399 -2.100 -1.553
H -1.315 -3.040 -0.906
B 0.749 0.142 0.991
H 0.876 2.644 -0.536
H -0.813 2.284 -0.218
H 0.917 -2.516 0.102
H -0.027 3.618 0.617

Rotational constants (GHz): 5.757, 1.396, 1.296

**COC(=O)c1cc(C(F)(F)F)oc1[C@H](C)[C@@H]1CCCCS1, C14H17F3O3S**

38
C14H17F3O3S
O -2.432 2.604 0.462
H 2.579 0.048 -2.775
F -3.050 -2.667 -2.739
C -2.973 0.087 -0.603
C 1.361 -0.471 0.438
H -0.070 0.005 2.807
C 2.613 0.149 -1.690
H 0.255 -2.265 0.787
H -2.998 4.529 0.627
H 1.296 0.584 0.712
C -2.166 3.920 0.960
F -4.762 -1.469 -2.195
C -1.491 1.697 0.769
C 4.078 -0.171 0.335
H -2.107 3.908 2.045
H 0.511 -0.237 -1.517
H 3.961 0.875 0.626
H 5.044 -0.514 0.700
C 3.966 -0.322 -1.173
C -1.830 0.384 0.211
O -0.503 1.958 1.414
C -3.716 -2.137 -1.709
H 4.762 0.258 -1.648
H 1.514 -1.674 -1.330
C 0.142 -1.204 1.024
H 2.497 1.215 -1.469
C -2.865 -1.222 -0.907
C 0.007 -1.047 2.541
C -1.116 -0.781 0.336
C 1.440 -0.612 -1.078
H -0.884 -1.567 2.893
H -1.228 4.293 0.556
H 0.873 -1.469 3.045
O -1.750 -1.765 -0.349
F -4.180 -3.157 -0.981
H -3.749 0.765 -0.908
S 2.851 -1.157 1.224
H 4.120 -1.370 -1.440

Rotational constants (GHz): 0.354, 0.177, 0.142

**C#CC[C@@H]1C=C[C@@H](CC(C)=O)C=C1, C12H14O**

27
C12H14O
H 0.586 -2.642 0.938
C 0.053 -0.962 -1.030
H -0.128 -2.776 4.607
C -0.486 1.553 0.113
H 1.235 1.987 -1.055
H -1.549 -1.480 0.272
H 0.921 0.021 -2.662
H 0.225 -1.940 -1.466
C -0.417 -1.950 2.657
C 0.472 -2.379 3.795
C 0.883 2.610 -4.504
C -0.882 0.465 0.775
H -0.667 3.380 -1.812
C -0.601 -0.935 0.319
H 1.031 -1.512 4.149
H -1.472 1.945 -2.427
H 1.195 -1.113 1.525
H 1.435 2.698 -5.406
C 0.447 0.125 -1.694
H -0.715 2.532 0.518
C 0.246 2.521 -3.484
O -1.616 -1.839 2.790
H -1.428 0.570 1.705
H 1.200 -3.118 3.462
C 0.274 -1.671 1.339
C -0.494 2.388 -2.231
C 0.251 1.523 -1.192

Rotational constants (GHz): 2.685, 0.323, 0.308